Calculated tautomeric equilibria (gas phase, 298.15 K, machine-learned potential, ±0.4 kcal/mol)

tautomer A	tautomer B	ΔH (A to B) (kcal/mol)	ΔG (A to B) (kcal/mol)
CCCC(=O)OCS	CCC=C(O)OCS	27.4	26.6
CCCC(=O)OCSC	CCC=C(O)OCSC	26.1	25.5